Calculated electron affinities of radicals (isolated molecules, 298.15 K, ±2 kJ/mol):

radical: anion, electron affinity (kJ/mol)
[NH]NC#Cc1cc[nH]n1: [NH-]NC#Cc1cc[nH]n1, 63
N[N]C#Cc1cc[nH]n1: N[N-]C#Cc1cc[nH]n1, 127
COC(=O)[C]1CCN(Cc2ccccc2)C1: COC(=O)[C-]1CCN(Cc2ccccc2)C1, 149
[O]C1CCCNCCC1: [O-]C1CCCNCCC1, 182
[NH]c1ccc(CC(O)=CCc2ccccc2)cc1: [NH-]c1ccc(CC(O)=CCc2ccccc2)cc1, 192
Nc1ccc(CC([O])=CCc2ccccc2)cc1: Nc1ccc(CC([O-])=CCc2ccccc2)cc1, 197
[N-]=[N+]=CC(=O)[CH]c1ccc(F)cc1: [N-]=[N+]=CC(=O)[CH-]c1ccc(F)cc1, 215
NNC#CC1=N[N]C=C1: NNC#Cc1cc[n-]n1, 275
CC([O])(c1nncc(N)c1S(=O)(=O)c1ncsn1)C(F)F: CC([O-])(c1nncc(N)c1S(=O)(=O)c1ncsn1)C(F)F, 330
CC(O)(c1nncc([NH])c1S(=O)(=O)c1ncsn1)C(F)F: CC(O)(c1nncc([NH-])c1S(=O)(=O)c1ncsn1)C(F)F, 359
CC(=O)C=C([O])[N+](=O)[O-]: CC(=O)C=C([O-])[N+](=O)[O-], 373